Effects of one substituent (calculated, isolated molecules, 298.15 K, ±0.6 kcal/mol):

Bond dissociation enthalpy:

substituent: molecule, product, bond dissociation enthalpy (kcal/mol)
- trifluoromethoxy: CN(C)[SiH2]COC(F)(F)F, CN(C)[SiH]COC(F)(F)F + [H], 91.2
- propynyl: CC#CC[SiH2]N(C)C, CC#CC[SiH]N(C)C + [H], 91.5
- ethyl: CCC[SiH2]N(C)C, CCC[SiH]N(C)C + [H], 90.8
- trimethylsilyl: CN(C)[SiH2]C[Si](C)(C)C, CN(C)[SiH]C[Si](C)(C)C + [H], 90.3
- allyl: C=CCC[SiH2]N(C)C, C=CCC[SiH]N(C)C + [H], 90.5

Hydrolysis of the C(=O)-N bond with O:

substituent: molecule, product, reaction enthalpy (kcal/mol)
- cyclopropyl: O=CN(CC1CC1)CC1CO1, C1CC1CNCC1CO1 + O=CO, 9.3
- benzyl: O=CN(CCc1ccccc1)CC1CO1, O=CO + c1ccc(CCNCC2CO2)cc1, 9.9
- hydroxymethyl: O=CN(CCO)CC1CO1, O=CO + OCCNCC1CO1, 7.3
- 2-thienyl: O=CN(Cc1cccs1)CC1CO1, O=CO + c1csc(CNCC2CO2)c1, 9.2
- trifluoromethyl: O=CN(CC1CO1)CC(F)(F)F, FC(F)(F)CNCC1CO1 + O=CO, 7.2